Acidities, calculated (isolated molecules, 298.15 K, machine-learned potential, ±0.5 kcal/mol)

OB(O)C1C=CCC=C1:

| ion formed | atom | deprotonation enthalpy (kcal/mol) |
| --- | --- | --- |
| [O-]B(O)C1C=CCC=C1 | O | 354.5 |

CC(C)(C)CC=CC(=O)CC1CC1:

| ion formed | atom | deprotonation enthalpy (kcal/mol) |
| --- | --- | --- |
| CC(C)(C)CC=CC(=O)[CH-]C1CC1 | C | 359.3 |

NS(=O)(=O)C1CCS1:

| ion formed | atom | deprotonation enthalpy (kcal/mol) |
| --- | --- | --- |
| [NH-]S(=O)(=O)C1CCS1 | N | 341.3 |
| NS(=O)(=O)[C-]1CCS1 | C | 365.2 |

O=C(O)c1cocc1C(=O)O:

| ion formed | atom | deprotonation enthalpy (kcal/mol) |
| --- | --- | --- |
| O=C([O-])c1cocc1C(=O)O | O | 316.2 |

CC(=O)NCCCB(O)O:

| ion formed | atom | deprotonation enthalpy (kcal/mol) |
| --- | --- | --- |
| CC(=O)[N-]CCCB(O)O | N | 347.8 |
| CC(=O)NCCCB([O-])O | O | 351.9 |
| [CH2-]C(=O)NCCCB(O)O | C | 363.5 |

CP(C)CS(N)(=O)=O:

| ion formed | atom | deprotonation enthalpy (kcal/mol) |
| --- | --- | --- |
| CP(C)CS([NH-])(=O)=O | N | 342.8 |
| CP(C)[CH-]S(N)(=O)=O | C | 354.8 |

O=C1C=CC(=O)C(B(O)O)=C1:

| ion formed | atom | deprotonation enthalpy (kcal/mol) |
| --- | --- | --- |
| O=C1C=CC(=O)C(B([O-])O)=C1 | O | 350.5 |

COC(O)(CC1CO1)c1ccc(N)cc1:

| ion formed | atom | deprotonation enthalpy (kcal/mol) |
| --- | --- | --- |
| COC([O-])(CC1CO1)c1ccc(N)cc1 | O | 356.1 |
| COC(O)(CC1CO1)c1ccc([NH-])cc1 | N | 361.5 |

C#CN1CCC(C)C1:

| ion formed | atom | deprotonation enthalpy (kcal/mol) |
| --- | --- | --- |
| [C-]#CN1CCC(C)C1 | C | 382.4 |

CC(C)c1cccc(OCC=O)c1:

| ion formed | atom | deprotonation enthalpy (kcal/mol) |
| --- | --- | --- |
| CC(C)c1cccc(O[CH-]C=O)c1 | C | 353.4 |

N#CC(=O)COC(F)(F)F:

| ion formed | atom | deprotonation enthalpy (kcal/mol) |
| --- | --- | --- |
| N#CC(=O)[CH-]OC(F)(F)F | C | 329.0 |